Electron affinities of radicals, calculated (isolated molecules, 298.15 K, from a machine-learned potential, ±2 kJ/mol)

{"radical": "[C]#CC1CCC1=O", "anion": "[C-]#CC1CCC1=O", "electron_affinity_kj_per_mol": 309.0}
{"radical": "C#C[C]1CCC1=O", "anion": "C#C[C-]1CCC1=O", "electron_affinity_kj_per_mol": 203.9}
{"radical": "C#CC1C[CH]C1=O", "anion": "C#CC1C[CH-]C1=O", "electron_affinity_kj_per_mol": 203.5}
{"radical": "[CH2]S(=O)(=O)CC(=O)NCN", "anion": "[CH2-]S(=O)(=O)CC(=O)NCN", "electron_affinity_kj_per_mol": 267.0}
{"radical": "CS(=O)(=O)[CH]C(=O)NCN", "anion": "CS(=O)(=O)[CH-]C(=O)NCN", "electron_affinity_kj_per_mol": 306.3}
{"radical": "CS(=O)(=O)CC(=O)[N]CN", "anion": "CS(=O)(=O)CC(=O)[N-]CN", "electron_affinity_kj_per_mol": 333.0}
{"radical": "CS(=O)(=O)CC(=O)NC[NH]", "anion": "CS(=O)(=O)CC(=O)NC[NH-]", "electron_affinity_kj_per_mol": 168.5}
{"radical": "CN1CC[C](S(C)(=O)=O)C1", "anion": "CN1CC[C-](S(C)(=O)=O)C1", "electron_affinity_kj_per_mol": 179.2}
{"radical": "[CH2]S(=O)(=O)C1CCN(C)C1", "anion": "[CH2-]S(=O)(=O)C1CCN(C)C1", "electron_affinity_kj_per_mol": 219.6}
{"radical": "[C]#CCC=CSCC=C", "anion": "[C-]#CCC=CSCC=C", "electron_affinity_kj_per_mol": 303.0}
{"radical": "[CH2]S(=O)(=O)c1ccc2cc(C(=O)OC)oc2c1", "anion": "[CH2-]S(=O)(=O)c1ccc2cc(C(=O)OC)oc2c1", "electron_affinity_kj_per_mol": 248.6}
{"radical": "COc1cccc([N]CC(C)C)c1", "anion": "COc1cccc([N-]CC(C)C)c1", "electron_affinity_kj_per_mol": 167.0}
{"radical": "CC(C)(C)[CH]C(=O)OCc1ccccc1", "anion": "CC(C)(C)[CH-]C(=O)OCc1ccccc1", "electron_affinity_kj_per_mol": 181.1}